Tautomeric equilibria, computed (isolated molecules, 298.15 K, from a machine-learned potential, ±0.4 kcal/mol)

tautomer A	tautomer B	ΔH (A to B) (kcal/mol)	ΔG (A to B) (kcal/mol)	B at equilibrium (%)
O=C(NCO)NCCO	OCCNC(O)=NCO	14.1	14.8	<1
O=C(NCO)NCCO	OCCN=C(O)NCO	13.2	14.2	<1
CCCCCCC(N)=O	CCCCCCC(=N)O	11.0	10.8	<1
CCCCCCC(N)=O	CCCCCC=C(N)O	23.8	23.2	<1